Computed heats of reaction (gas phase, 298.15 K, machine-learned potential, ±0.5 kcal/mol):

reaction: type, ΔH (kcal/mol), Gibbs energy of reaction (kcal/mol), log10 K
- OCCNCC1CC1 + chlorine (ClCl) ⇌ OC(Cl)CNCC1CC1 + hydrogen chloride (Cl): chlorination of a saturated carbon, -35.4, -34.4, 25.2
- OCCNCC1CC1 + methane (C) ⇌ ethanol (CCO) + CNCC1CC1: exchange of groups with methane, 6.4, 4.1, -3.0
- OCCNCC1CC1 + methane (C) ⇌ methylcyclopropane (CC1CC1) + CNCCO: exchange of groups with methane, 5.2, 3.2, -2.4
- OCCNCC1CC1 ⇌ O=CCNCC1CC1 + hydrogen ([H][H]): loss of hydrogen from the alcohol, 18.8, 10.1, -7.4
- OCCNCC1CC1 + hydrogen ([H][H]) ⇌ CC(C)CNCCO: opening of the three-membered ring with hydrogen, -37.1, -29.1, 21.3
- OCCNCC1CC1 ⇌ C=CNCC1CC1 + water (O): loss of water, 4.3, -6.7, 4.9
- OCCNCC1CC1 + hydrogen ([H][H]) ⇌ CCCCNCCO: opening of the three-membered ring with hydrogen, -35.3, -27.6, 20.2
- OCCNCC1CC1 + chlorine (ClCl) ⇌ OCCNC(Cl)C1CC1 + hydrogen chloride (Cl): chlorination of a saturated carbon, -35.1, -34.0, 24.9
- OCCNCF + methane (C) ⇌ ethanol (CCO) + CNCF: exchange of groups with methane, 5.8, 3.2, -2.3
- OCCNCF ⇌ O=CCNCF + hydrogen ([H][H]): loss of hydrogen from the alcohol, 18.8, 9.7, -7.1
- OCCNCF + chlorine (ClCl) ⇌ OCCNC(F)Cl + hydrogen chloride (Cl): chlorination of a saturated carbon, -29.6, -29.4, 21.6
- OCCNCF ⇌ C=CNCF + water (O): loss of water, 6.3, -5.3, 3.9
- OCCNCF + methane (C) ⇌ CCNCF + methanol (CO): exchange of groups with methane, 7.0, 4.5, -3.3
- OCCNCF + chlorine (ClCl) ⇌ OC(Cl)CNCF + hydrogen chloride (Cl): chlorination of a saturated carbon, -31.8, -31.7, 23.2
- OCCNCO ⇌ C=CNCO + water (O): loss of water, 5.8, -5.3, 3.9
- OCCNCO ⇌ O=CCNCO + hydrogen ([H][H]): loss of hydrogen from the alcohol, 17.4, 9.1, -6.7
- OCCNCO + chlorine (ClCl) ⇌ OCNC(Cl)CO + hydrogen chloride (Cl): chlorination of a saturated carbon, -34.2, -33.6, 24.7
- OCCNCO + methane (C) ⇌ CCNCO + methanol (CO): exchange of groups with methane, 7.4, 5.2, -3.8
- OCCNCO + chlorine (ClCl) ⇌ OCCNC(O)Cl + hydrogen chloride (Cl): chlorination of a saturated carbon, -32.6, -31.9, 23.4
- OCCNCO ⇌ O=CNCCO + hydrogen ([H][H]): loss of hydrogen from the alcohol, 1.0, -7.3, 5.4
- OCCNCO + methane (C) ⇌ ethanol (CCO) + CNCO: exchange of groups with methane, 6.2, 3.9, -2.8
- OCCNCS + chlorine (ClCl) ⇌ OC(Cl)CNCS + hydrogen chloride (Cl): chlorination of a saturated carbon, -34.0, -33.0, 24.2
- OCCNCS ⇌ O=CCNCS + hydrogen ([H][H]): loss of hydrogen from the alcohol, 19.3, 10.4, -7.6
- OCCNCS + methane (C) ⇌ ethanol (CCO) + CNCS: exchange of groups with methane, 6.0, 3.7, -2.7
- OCCNCS + chlorine (ClCl) ⇌ OCCNC(S)Cl + hydrogen chloride (Cl): chlorination of a saturated carbon, -29.3, -28.7, 21.0
- OCCNCS + methane (C) ⇌ CCNCS + methanol (CO): exchange of groups with methane, 7.2, 4.9, -3.6
- OCCNCS ⇌ C=CNCS + water (O): loss of water, 5.1, -5.8, 4.2
- OCNCBr ⇌ O=CNCBr + hydrogen ([H][H]): loss of hydrogen from the alcohol, 8.1, -0.9, 0.7
- OCNCBr + chlorine (ClCl) ⇌ OC(Cl)NCBr + hydrogen chloride (Cl): chlorination of a saturated carbon, -31.5, -31.0, 22.7
- OCNCBr + chlorine (ClCl) ⇌ OCNC(Cl)Br + hydrogen chloride (Cl): chlorination of a saturated carbon, -23.7, -23.2, 17.0
- OCNCBr + ammonia (N) ⇌ NCNCO + hydrogen bromide (Br): exchange of bromine for amino, 7.8, 8.3, -6.1
- OCNCBr + hydrogen chloride (Cl) ⇌ OCNCCl + hydrogen bromide (Br): exchange of bromine for chlorine, 2.5, 2.6, -1.9
- OCNCC1CC1 + chlorine (ClCl) ⇌ OCNCC1CC1Cl + hydrogen chloride (Cl): chlorination of a saturated carbon, -27.6, -27.4, 20.1
- OCNCC1CC1 + methane (C) ⇌ methylcyclopropane (CC1CC1) + CNCO: exchange of groups with methane, 5.0, 2.4, -1.7
- OCNCC1CC1 + chlorine (ClCl) ⇌ OCNC(Cl)C1CC1 + hydrogen chloride (Cl): chlorination of a saturated carbon, -34.9, -34.6, 25.4
- OCNCC1CC1 ⇌ O=CNCC1CC1 + hydrogen ([H][H]): loss of hydrogen from the alcohol, 0.9, -8.3, 6.1
- OCNCC1CC1 + hydrogen ([H][H]) ⇌ CCCCNCO: opening of the three-membered ring with hydrogen, -35.3, -28.5, 20.9
- OCNCC1CC1 + hydrogen ([H][H]) ⇌ CC(C)CNCO: opening of the three-membered ring with hydrogen, -37.3, -30.0, 22.0
- OCNCCl + water (O) ⇌ OCNCO + hydrogen chloride (Cl): exchange of chlorine for hydroxyl, 4.6, 5.4, -4.0
- OCNCCl ⇌ O=CNCCl + hydrogen ([H][H]): loss of hydrogen from the alcohol, 7.5, -1.6, 1.1
- OCNCCl + chlorine (ClCl) ⇌ OCNC(Cl)Cl + hydrogen chloride (Cl): chlorination of a saturated carbon, -25.6, -25.1, 18.4
- OCNCCl + chlorine (ClCl) ⇌ OC(Cl)NCCl + hydrogen chloride (Cl): chlorination of a saturated carbon, -31.7, -31.3, 23.0
- OCNCS + chlorine (ClCl) ⇌ OCNC(S)Cl + hydrogen chloride (Cl): chlorination of a saturated carbon, -29.8, -29.6, 21.7
- OCNCS + chlorine (ClCl) ⇌ OC(Cl)NCS + hydrogen chloride (Cl): chlorination of a saturated carbon, -33.9, -33.4, 24.5
- OCNCS ⇌ O=CNCS + hydrogen ([H][H]): loss of hydrogen from the alcohol, 1.8, -6.9, 5.0
- SCNCBr + chlorine (ClCl) ⇌ SC(Cl)NCBr + hydrogen chloride (Cl): chlorination of a saturated carbon, -28.3, -27.5, 20.2
- SCNCBr + chlorine (ClCl) ⇌ SCNC(Cl)Br + hydrogen chloride (Cl): chlorination of a saturated carbon, -25.6, -24.8, 18.2
- SCNCBr + hydrogen chloride (Cl) ⇌ SCNCCl + hydrogen bromide (Br): exchange of bromine for chlorine, 2.6, 2.6, -1.9
- SCNCBr + ammonia (N) ⇌ NCNCS + hydrogen bromide (Br): exchange of bromine for amino, 6.1, 6.6, -4.9
- SCNCCl + chlorine (ClCl) ⇌ SC(Cl)NCCl + hydrogen chloride (Cl): chlorination of a saturated carbon, -27.5, -27.0, 19.8
- SCNCCl + chlorine (ClCl) ⇌ SCNC(Cl)Cl + hydrogen chloride (Cl): chlorination of a saturated carbon, -26.2, -25.6, 18.7
- SCNCCl + water (O) ⇌ OCNCS + hydrogen chloride (Cl): exchange of chlorine for hydroxyl, 4.7, 5.4, -4.0
- SCNCS + chlorine (ClCl) ⇌ SCNC(S)Cl + hydrogen chloride (Cl): chlorination of a saturated carbon, -30.7, -30.2, 22.1
- C#CCCNOC(C)=O + chlorine (ClCl) ⇌ C#CC(Cl)CNOC(C)=O + hydrogen chloride (Cl): chlorination of a saturated carbon, -25.5, -24.9, 18.2
- C#CCCNOC(C)=O + methane (C) ⇌ C#CCCNOC=O + ethane (CC): exchange of groups with methane, 10.1, 10.1, -7.4
- C#CCCNOC(C)=O + hydrogen ([H][H]) ⇌ C=CCCNOC(C)=O: hydrogenation of the C#C bond to C=C, -40.2, -31.4, 23.0
- C#CCCNOC(C)=O + methane (C) ⇌ propyne (C#CC) + CCNOC(C)=O: exchange of groups with methane, 1.9, 0.4, -0.3
- C#CCCNOC(C)=O + chlorine (ClCl) ⇌ C#CCC(Cl)NOC(C)=O + hydrogen chloride (Cl): chlorination of a saturated carbon, -31.3, -30.5, 22.4